Geometry (computed, gas phase, Å, at the energy minimum)

33
C16H16O
C -1.3877 1.0745 -0.0371
H 3.1524 0.8718 0.9476
H -0.4726 -1.0085 1.5284
O 0.0603 -2.0500 -2.2665
H -1.0363 3.4653 1.1151
H 1.0300 4.4110 2.0560
C -0.1198 2.8900 1.0823
C -0.6884 -2.5429 -0.0394
H 1.0915 -0.0711 -0.0048
C -0.3374 -2.1933 -3.5592
C 1.0658 0.8991 0.4725
H -2.8395 -2.6811 0.4495
H 4.0510 3.8428 1.3453
H -2.0767 -3.0700 -4.5179
C 3.5130 3.2996 2.1235
C -0.9087 -2.6128 -1.4861
C -1.5319 -2.8268 -3.6234
H 0.3303 -1.7999 -4.3024
H -1.7323 -3.1531 1.8189
C 1.0471 3.4235 1.6124
H -2.7407 -0.4422 -0.4788
C -1.8571 -2.6112 0.8946
C -1.1367 -1.3021 0.7281
H -2.0315 1.7954 -0.5281
H 0.2387 -2.9819 0.3057
C -1.8087 -0.1975 0.0172
C 2.2324 1.4404 0.9986
C -1.9046 -3.1038 -2.2676
C -0.1367 1.6110 0.5191
H -2.7894 -3.6073 -1.9208
H 3.3047 3.9994 2.9309
C 2.2430 2.7069 1.5818
H 4.1764 2.5250 2.5044

Structure: Cc1ccc(/C=C\[C@H]2C[C@H]2c2ccco2)cc1